## Bonds broken and formed (calculated, isolated molecules, 298.15 K, bond dissociation enthalpies in kJ/mol, machine-learned potential, ±3 kJ/mol)

N#Cc1cc2ccc(C(F)(F)F)cc2o1 + ClCl -> Cl + N#Cc1cc2cc(Cl)c(C(F)(F)F)cc2o1
Broken: H-C in N#Cc1cc2ccc(C(F)(F)F)cc2o1 481, Cl-Cl in ClCl 242
Formed: H-Cl in Cl 431, C-Cl in N#Cc1cc2cc(Cl)c(C(F)(F)F)cc2o1 395
ΔH = 723 - 826 = -103 kJ/mol

Nc1cccc(C(=O)NCCc2ccccc2)c1 + OO -> Oc1ccccc1 + Nc1cccc(C(=O)NCCO)c1
Broken: C-C in Nc1cccc(C(=O)NCCc2ccccc2)c1 439, O-O in OO 210
Formed: C-O in Oc1ccccc1 466, C-O in Nc1cccc(C(=O)NCCO)c1 405
ΔH = 649 - 871 = -222 kJ/mol

NCc1cccc(C(=O)CC=O)c1 + C -> CC(=O)c1cccc(CN)c1 + CC=O
Broken: C-C in NCc1cccc(C(=O)CC=O)c1 317, C-H in C 438
Formed: C-C in CC(=O)c1cccc(CN)c1 355, C-H in CC=O 399
ΔH = 755 - 754 = 1 kJ/mol

CC(=O)CC(N)CC(C)C + O -> CC(C)CC(N)CO + CC=O
Broken: C-C in CC(=O)CC(N)CC(C)C 358, O-H in O 496
Formed: C-O in CC(C)CC(N)CO 405, C-H in CC=O 373
ΔH = 854 - 778 = 76 kJ/mol